Calculated tautomers (gas phase, 298.15 K, ±0.03 eV)

{"tautomer_a": "COC(O)=C1C2C(Oc3ccccc3)C12", "tautomer_b": "COC(=O)C1C2C(Oc3ccccc3)C12", "delta_h_a_to_b_ev": -1.629, "delta_g_a_to_b_ev": -1.612}